Calculated reaction enthalpies from bond strengths (gas phase, 298.15 K, bond dissociation enthalpies in kJ/mol, from a machine-learned potential, ±2 kJ/mol):

Cc1cccc(C(C)(C)C)c1O + hydrogen, [H][H] -> Cc1cccc(C(C)(C)C)c1 + water, O
Broken: C-O in Cc1cccc(C(C)(C)C)c1O 455, H-H in hydrogen, [H][H] 435
Formed: C-H in Cc1cccc(C(C)(C)C)c1 465, O-H in water, O 496
ΔH = 890 - 961 = -71 kJ/mol

C#CCCC(=O)Oc1ccccc1 + methane, C -> propyne, C#CC + CCC(=O)Oc1ccccc1
Broken: C-C in C#CCCC(=O)Oc1ccccc1 523, C-H in methane, C 438
Formed: C-C in propyne, C#CC 528, C-H in CCC(=O)Oc1ccccc1 426
ΔH = 961 - 954 = 7 kJ/mol